Boat cut from different solids and heated, 1.5 ps at each temperature, calculated

cut from             atoms      300 K                         700 K                         1100 K                                 1600 K                                 2200 K
silicon carbide      C10H26Si8  holds its shape               holds its shape               holds its shape                        holds its shape                        holds its shape
gold                 Au26       loses its shape without heat  loses its shape without heat  loses its shape without heat           loses its shape without heat           loses its shape without heat
zinc sulfide         Zn11S11    bends but holds               bends but holds               rearranges                             rearranges                             loses its order
diamond              C12H22     holds its shape               holds its shape               holds its shape                        bends but holds                        bends but holds
table salt           Na16Cl16   loses its shape without heat  loses its shape without heat  loses its shape without heat           loses its shape without heat           loses its shape without heat
lithium fluoride     Li17F17    bends but holds               rearranges                    loses its order and draws into a ball  loses its order                        loses its order and sheds a piece
silver               Ag34       loses its shape without heat  loses its shape without heat  loses its shape without heat           loses its shape without heat           loses its shape without heat
cubic boron nitride  B10H32N10  holds its shape               holds its shape               holds its shape                        holds its shape                        breaks up
zinc oxide           Zn11O11    bends but holds               bends but holds               bends but holds                        bends but holds                        rearranges
potassium bromide    K16Br16    loses its shape without heat  loses its shape without heat  loses its shape without heat           loses its shape without heat           loses its shape without heat
germanium            Ge30H38    holds its shape               holds its shape               holds its shape                        holds its shape                        holds its shape
magnesium oxide      Mg14O14    bends but holds               bends but holds               rearranges                             loses its order and draws into a ball  loses its order and draws into a ball
gallium nitride      Ga11N11    bends but holds               folds up                      folds up                               rearranges                             bends but holds
copper               Cu38       loses its shape without heat  loses its shape without heat  loses its shape without heat           loses its shape without heat           loses its shape without heat
silicon              H32Si23    holds its shape               holds its shape               holds its shape                        holds its shape                        bends but holds
calcium oxide        Ca16O16    bends but holds               bends but holds               holds its shape                        bends but holds                        bends but holds


Giraffe cut from silicon carbide, C17H44Si17, heated, 1.5 ps at each temperature

temperature (K),bonds left from before heating,pieces,outcome
300,100%,1,holds its shape
700,100%,1,holds its shape
1100,100%,1,holds its shape
1600,100%,1,holds its shape
2200,100%,1,holds its shape


Horse cut from magnesium oxide, Mg30O30, heated, 1.5 ps at each temperature

temperature (K): 300, 700, 1100, 1600, 2200
bonds left from before heating: 100%, 98%, 96%, 90%, 80%
pieces: 1, 1, 1, 1, 1
outcome: holds its shape, holds its shape, holds its shape, bends but holds, rearranges


Rocket cut from diamond, C34H44, heated, 1.5 ps at each temperature

{"temperature (K)": "300", "bonds left from before heating": "100%", "pieces": "1", "outcome": "holds its shape"}
{"temperature (K)": "700", "bonds left from before heating": "100%", "pieces": "1", "outcome": "holds its shape"}
{"temperature (K)": "1100", "bonds left from before heating": "100%", "pieces": "1", "outcome": "holds its shape"}
{"temperature (K)": "1600", "bonds left from before heating": "100%", "pieces": "1", "outcome": "holds its shape"}
{"temperature (K)": "2200", "bonds left from before heating": "100%", "pieces": "1", "outcome": "holds its shape"}


Snowman cut from silicon, H62Si58, heated, 1.5 ps at each temperature

temperature (K): 300, 700, 1100, 1600, 2200
bonds left from before heating: 100%, 100%, 100%, 100%, 100%
pieces: 1, 1, 1, 1, 1
outcome: holds its shape, holds its shape, holds its shape, holds its shape, holds its shape


Tree cut from silicon, H18Si12, heated, 1.5 ps at each temperature

| temperature (K) | bonds left from before heating | pieces | outcome |
| --- | --- | --- | --- |
| 300 | 100% | 1 | holds its shape |
| 700 | 100% | 1 | holds its shape |
| 1100 | 100% | 1 | holds its shape |
| 1600 | 100% | 1 | holds its shape |
| 2200 | 100% | 1 | holds its shape |